Bond strengths of COC(=O)N1CC(C2CC2)CC1=O (computed, gas phase, 298.15 K, from a machine-learned potential, ±0.6 kcal/mol)

bond: radicals formed | bond dissociation enthalpy (kcal/mol)
C-O: methyl radical, [CH3] + [O]C(=O)N1CC(C2CC2)CC1=O | 86.6
C-O: methoxy radical, C[O] + O=[C]N1CC(C2CC2)CC1=O | 98.2
C-N: CO[C]=O + O=C1CC(C2CC2)C[N]1 | 101.4
C-C: COC(=O)N1C[CH]CC1=O + [CH]1CC1 | 97.4
C-H: [CH2]OC(=O)N1CC(C2CC2)CC1=O + hydrogen atom, [H] | 99.7
C-H: COC(=O)N1[CH]C(C2CC2)CC1=O + hydrogen atom, [H] | 95.4
C-H: COC(=O)N1C[C](C2CC2)CC1=O + hydrogen atom, [H] | 95.0
C-H: COC(=O)N1CC([C]2CC2)CC1=O + hydrogen atom, [H] | 106.9
C-H: COC(=O)N1CC(C2[CH]C2)CC1=O + hydrogen atom, [H] | 109.1
C-H: COC(=O)N1CC(C2CC2)[CH]C1=O + hydrogen atom, [H] | 95.0